**Tautomeric equilibria (calculated, gas phase, 298.15 K, from a machine-learned potential, ±0.02 eV)**

{"tautomer_a": "C=C(O)OC=C(O)OCS(C)(=O)=O", "tautomer_b": "CC(=O)OCC(=O)OCS(C)(=O)=O", "delta_h_a_to_b_ev": -2.297, "delta_g_a_to_b_ev": -2.294, "b_at_equilibrium": ">99"}
{"tautomer_a": "C=C(O)OCC(=O)OCS(C)(=O)=O", "tautomer_b": "CC(=O)OCC(=O)OCS(C)(=O)=O", "delta_h_a_to_b_ev": -1.242, "delta_g_a_to_b_ev": -1.253, "b_at_equilibrium": ">99"}
{"tautomer_a": "CC(=O)OC=C(O)OCS(C)(=O)=O", "tautomer_b": "CC(=O)OCC(=O)OCS(C)(=O)=O", "delta_h_a_to_b_ev": -1.230, "delta_g_a_to_b_ev": -1.197, "b_at_equilibrium": ">99"}
{"tautomer_a": "COC(=O)C(C)(C)C=[N+]([O-])O", "tautomer_b": "COC(=O)C(C)(C)C[N+](=O)[O-]", "delta_h_a_to_b_ev": -0.528, "delta_g_a_to_b_ev": -0.511, "b_at_equilibrium": ">99"}
{"tautomer_a": "C=C(O)c1cccc2c1=NC(=C(O)O)C=2", "tautomer_b": "CC(=O)c1cccc2cc(C(=O)O)[nH]c12", "delta_h_a_to_b_ev": -2.013, "delta_g_a_to_b_ev": -2.041, "b_at_equilibrium": ">99"}
{"tautomer_a": "C=C(O)c1cccc2c1=NC(C(=O)O)C=2", "tautomer_b": "CC(=O)c1cccc2cc(C(=O)O)[nH]c12", "delta_h_a_to_b_ev": -2.064, "delta_g_a_to_b_ev": -2.076, "b_at_equilibrium": ">99"}
{"tautomer_a": "CC(=O)c1cccc2c1=NC(C(=O)O)C=2", "tautomer_b": "CC(=O)c1cccc2cc(C(=O)O)[nH]c12", "delta_h_a_to_b_ev": -1.665, "delta_g_a_to_b_ev": -1.653, "b_at_equilibrium": ">99"}
{"tautomer_a": "C=C(O)c1cnccc1CC", "tautomer_b": "CCc1ccncc1C(C)=O", "delta_h_a_to_b_ev": -0.501, "delta_g_a_to_b_ev": -0.505, "b_at_equilibrium": ">99"}
{"tautomer_a": "C=C(O)c1ccc2ccc(C(C)C)cc2n1", "tautomer_b": "CC(=O)c1ccc2ccc(C(C)C)cc2n1", "delta_h_a_to_b_ev": -0.331, "delta_g_a_to_b_ev": -0.366, "b_at_equilibrium": ">99"}